**Conformers (calculated, isolated molecules, atoms numbered as in the SMILES, hydrogens last, ±0.4 kJ/mol)**

COC(=O)C/C=N\CNC(C)=O:

{"conformer": "1", "shape": "C1-O2-C3-O4 0°; O2-C3-C5-C6 167°; C3-C5-C6-N7 -178°; C6-N7-C8-N9 -179°; N7-C8-N9-C10 -180°", "energy_above_the_lowest_kj_per_mol": 0.0}
{"conformer": "2", "shape": "C1-O2-C3-O4 -6°; O2-C3-C5-C6 -45°; C3-C5-C6-N7 -79°; C6-N7-C8-N9 137°; N7-C8-N9-C10 -81°", "energy_above_the_lowest_kj_per_mol": 0.1}
{"conformer": "3", "shape": "C1-O2-C3-O4 1°; O2-C3-C5-C6 -168°; C3-C5-C6-N7 178°; C6-N7-C8-N9 179°; N7-C8-N9-C10 -174°", "energy_above_the_lowest_kj_per_mol": 0.2}

COC(=O)C/C=N\CO:

{"conformer": "1", "shape": "C1-O2-C3-O4 1°; O2-C3-C5-C6 103°; C3-C5-C6-N7 80°; C6-N7-C8-O9 5°; N7-C8-O9-H18 -71°; hydrogen bond O9-H···O4 1.90 Å", "energy_above_the_lowest_kj_per_mol": 0.0}
{"conformer": "2", "shape": "C1-O2-C3-O4 0°; O2-C3-C5-C6 -179°; C3-C5-C6-N7 179°; C6-N7-C8-O9 -178°; N7-C8-O9-H18 -7°", "energy_above_the_lowest_kj_per_mol": 7.6}
{"conformer": "3", "shape": "C1-O2-C3-O4 0°; O2-C3-C5-C6 162°; C3-C5-C6-N7 75°; C6-N7-C8-O9 149°; N7-C8-O9-H18 39°", "energy_above_the_lowest_kj_per_mol": 10.8}
{"conformer": "4", "shape": "C1-O2-C3-O4 1°; O2-C3-C5-C6 61°; C3-C5-C6-N7 110°; C6-N7-C8-O9 -167°; N7-C8-O9-H18 -30°", "energy_above_the_lowest_kj_per_mol": 11.7}

COC(=O)C/C=N/CS:

{"conformer": "1", "shape": "C1-O2-C3-O4 0°; O2-C3-C5-C6 -170°; C3-C5-C6-N7 131°; C6-N7-C8-S9 -110°; N7-C8-S9-H18 -60°", "energy_above_the_lowest_kj_per_mol": 0.0}
{"conformer": "2", "shape": "C1-O2-C3-O4 0°; O2-C3-C5-C6 173°; C3-C5-C6-N7 -126°; C6-N7-C8-S9 -113°; N7-C8-S9-H18 68°", "energy_above_the_lowest_kj_per_mol": 0.8}
{"conformer": "3", "shape": "C1-O2-C3-O4 -1°; O2-C3-C5-C6 159°; C3-C5-C6-N7 -133°; C6-N7-C8-S9 -113°; N7-C8-S9-H18 -62°", "energy_above_the_lowest_kj_per_mol": 1.2}
{"conformer": "4", "shape": "C1-O2-C3-O4 0°; O2-C3-C5-C6 -31°; C3-C5-C6-N7 -123°; C6-N7-C8-S9 110°; N7-C8-S9-H18 61°", "energy_above_the_lowest_kj_per_mol": 3.7}
{"conformer": "5", "shape": "C1-O2-C3-O4 1°; O2-C3-C5-C6 0°; C3-C5-C6-N7 116°; C6-N7-C8-S9 111°; N7-C8-S9-H18 -66°", "energy_above_the_lowest_kj_per_mol": 5.1}

COC(=O)C/C=N\CS:

{"conformer": "1", "shape": "C1-O2-C3-O4 0°; O2-C3-C5-C6 176°; C3-C5-C6-N7 -178°; C6-N7-C8-S9 82°; N7-C8-S9-H18 56°", "energy_above_the_lowest_kj_per_mol": 0.0}
{"conformer": "2", "shape": "C1-O2-C3-O4 1°; O2-C3-C5-C6 85°; C3-C5-C6-N7 89°; C6-N7-C8-S9 86°; N7-C8-S9-H18 55°", "energy_above_the_lowest_kj_per_mol": 1.1}
{"conformer": "3", "shape": "C1-O2-C3-O4 1°; O2-C3-C5-C6 76°; C3-C5-C6-N7 92°; C6-N7-C8-S9 99°; N7-C8-S9-H18 -70°", "energy_above_the_lowest_kj_per_mol": 6.1}

COC(=O)C/C=N\CSC:

{"conformer": "1", "shape": "C1-O2-C3-O4 0°; O2-C3-C5-C6 177°; C3-C5-C6-N7 -178°; C6-N7-C8-S9 83°; N7-C8-S9-C10 62°", "energy_above_the_lowest_kj_per_mol": 0.0}
{"conformer": "2", "shape": "C1-O2-C3-O4 -3°; O2-C3-C5-C6 -162°; C3-C5-C6-N7 98°; C6-N7-C8-S9 -67°; N7-C8-S9-C10 -53°", "energy_above_the_lowest_kj_per_mol": 0.8}
{"conformer": "3", "shape": "C1-O2-C3-O4 1°; O2-C3-C5-C6 -176°; C3-C5-C6-N7 176°; C6-N7-C8-S9 -114°; N7-C8-S9-C10 67°", "energy_above_the_lowest_kj_per_mol": 5.5}
{"conformer": "4", "shape": "C1-O2-C3-O4 -2°; O2-C3-C5-C6 -76°; C3-C5-C6-N7 -82°; C6-N7-C8-S9 -114°; N7-C8-S9-C10 70°", "energy_above_the_lowest_kj_per_mol": 5.9}
{"conformer": "5", "shape": "C1-O2-C3-O4 1°; O2-C3-C5-C6 79°; C3-C5-C6-N7 91°; C6-N7-C8-S9 87°; N7-C8-S9-C10 177°", "energy_above_the_lowest_kj_per_mol": 8.3}

COC(=O)C/C=N/C[N+](=O)[O-]:

{"conformer": "1", "shape": "C1-O2-C3-O4 0°; O2-C3-C5-C6 -173°; C3-C5-C6-N7 131°; C6-N7-C8-N9 -113°; N7-C8-N9-O10 46°", "energy_above_the_lowest_kj_per_mol": 0.0}
{"conformer": "2", "shape": "C1-O2-C3-O4 0°; O2-C3-C5-C6 -160°; C3-C5-C6-N7 138°; C6-N7-C8-N9 122°; N7-C8-N9-O10 143°", "energy_above_the_lowest_kj_per_mol": 1.9}
{"conformer": "3", "shape": "C1-O2-C3-O4 -1°; O2-C3-C5-C6 31°; C3-C5-C6-N7 121°; C6-N7-C8-N9 -112°; N7-C8-N9-O10 -137°", "energy_above_the_lowest_kj_per_mol": 4.6}